## Effects of one substituent (computed, gas phase)

### Length of the C-N bond

substituent: molecule | length of the C-N bond (Å)
bromo: C#CCS(=O)(=O)NCBr | 1.415
fluoro: C#CCS(=O)(=O)NCF | 1.418
chloro: C#CCS(=O)(=O)NCCl | 1.420
methylsulfonyl: C#CCS(=O)(=O)NCS(C)(=O)=O | 1.439
carboxy: C#CCS(=O)(=O)NCC(=O)O | 1.446
methoxy: C#CCS(=O)(=O)NCOC | 1.447
carbamoyl: C#CCS(=O)(=O)NCC(N)=O | 1.448
cyano: C#CCS(=O)(=O)NCC#N | 1.449
acetyl: C#CCS(=O)(=O)NCC(C)=O | 1.449
mercapto: C#CCS(=O)(=O)NCS | 1.454
methylthio: C#CCS(=O)(=O)NCSC | 1.455
aminomethyl: C#CCS(=O)(=O)NCCN | 1.458
H: C#CCS(=O)(=O)NC | 1.459
hydroxy: C#CCS(=O)(=O)NCO | 1.460
ethynyl: C#CCNS(=O)(=O)CC#C | 1.460
isopropyl: C#CCS(=O)(=O)NCC(C)C | 1.463
benzyl: C#CCS(=O)(=O)NCCc1ccccc1 | 1.464
methyl: C#CCS(=O)(=O)NCC | 1.464
cyclopropyl: C#CCS(=O)(=O)NCC1CC1 | 1.465
phenyl: C#CCS(=O)(=O)NCc1ccccc1 | 1.467

### Length of the C:N bond

substituent: molecule | length of the C:N bond (Å)
nitro: CN(C)c1cc([N+](=O)[O-])no1 | 1.304
hydroxy: CN(C)c1cc(O)no1 | 1.305
H: CN(C)c1ccno1 | 1.306
methylsulfonyl: CN(C)c1cc(S(C)(=O)=O)no1 | 1.307
tert-butyl: CN(C)c1cc(C(C)(C)C)no1 | 1.308
mercapto: CN(C)c1cc(S)no1 | 1.309
methoxy: COc1cc(N(C)C)on1 | 1.309
carboxymethyl: CN(C)c1cc(CC(=O)O)no1 | 1.309
cyclopropyl: CN(C)c1cc(C2CC2)no1 | 1.309
amino: CN(C)c1cc(N)no1 | 1.309
methylthio: CSc1cc(N(C)C)on1 | 1.310
acetamido: CC(=O)Nc1cc(N(C)C)on1 | 1.311
4-cyanophenyl: CN(C)c1cc(-c2ccc(C#N)cc2)no1 | 1.313
cyano: CN(C)c1cc(C#N)no1 | 1.314

### Length of the C=O bond

substituent: molecule | length of the C=O bond (Å)
bromo: O=CBr | 1.180
chloro: O=CCl | 1.182
trifluoromethoxy: O=COC(F)(F)F | 1.186
acetoxy: CC(=O)OC=O | 1.188
methoxycarbonyl: COC(=O)C=O | 1.200
cyano: N#CC=O | 1.201
chloromethyl: O=CCCl | 1.203
methoxymethyl: COCC=O | 1.205
methyl: acetaldehyde, CC=O | 1.207
isopropyl: CC(C)C=O | 1.207
ethyl: propanal, CCC=O | 1.207
4-chlorophenyl: O=Cc1ccc(Cl)cc1 | 1.210
amino: formamide, NC=O | 1.210
dimethylphosphino: CP(C)C=O | 1.210
4-methylphenyl: Cc1ccc(C=O)cc1 | 1.210
cyclopropyl: formylcyclopropane, O=CC1CC1 | 1.211
4-methoxyphenyl: COc1ccc(C=O)cc1 | 1.211
4-aminophenyl: Nc1ccc(C=O)cc1 | 1.212
dimethylamino: N,N-dimethylformamide, CN(C)C=O | 1.215
dihydroxyboryl: O=CB(O)O | 1.221